Computed positions (Å), displacements from the relaxed shape (Å), forces (kcal/mol/Å, ±0.2) and work on the way back, half of force times distance (kcal/mol), distorted molecules. Atoms in the order of the SMILES, hydrogens last

**CP(C)/C=N\OC(=O)CCc1ccccc1**

Positions:
C1 1.754 -1.445 -2.931
P2 1.674 -0.035 -3.930
C3 0.776 -0.665 -5.420
C4 0.010 0.793 -3.039
N5 -0.249 1.142 -1.987
O6 0.965 0.870 -1.146
C7 1.039 1.246 0.131
O8 1.785 0.942 0.862
C9 -0.418 1.784 0.552
C10 -0.462 1.848 2.066
C11 -0.698 0.521 2.848
C12 -2.144 0.049 2.917
C13 -2.147 -1.103 3.442
C14 -1.240 -1.764 4.064
C15 0.070 -1.374 4.201
C16 0.280 -0.047 3.389
H17 2.173 -1.280 -1.903
H18 0.938 -1.991 -2.737
H19 2.469 -2.168 -3.497
H20 -0.022 -1.162 -5.217
H21 1.613 -1.179 -5.809
H22 0.580 0.151 -6.081
H23 -0.766 1.005 -3.877
H24 -1.265 1.280 0.299
H25 -0.405 2.699 0.103
H26 0.502 2.415 2.624
H27 -1.297 2.657 2.377
H28 -2.788 0.684 2.485
H29 -3.286 -1.418 3.625
H30 -1.457 -2.822 4.603
H31 0.826 -1.943 4.459
H32 1.340 0.239 3.341

Displacements:
C1 -0.051 0.021 -0.019
P2 0.052 -0.120 -0.052
C3 -0.086 -0.073 -0.010
C4 -0.084 0.008 0.131
N5 -0.118 0.001 -0.024
O6 -0.040 0.036 0.023
C7 0.163 0.071 -0.022
O8 -0.042 -0.030 0.009
C9 0.006 -0.003 -0.047
C10 0.032 -0.074 -0.052
C11 0.047 -0.085 0.041
C12 -0.107 -0.031 0.066
C13 0.143 0.038 -0.025
C14 0.008 0.089 0.013
C15 0.028 -0.035 0.188
C16 -0.012 0.071 -0.005
H17 -0.060 -0.034 0.036
H18 0.081 -0.004 0.048
H19 -0.023 -0.059 -0.035
H20 -0.045 0.094 -0.012
H21 -0.010 -0.034 0.150
H22 0.054 -0.077 -0.036
H23 -0.034 -0.015 -0.043
H24 -0.015 0.088 0.083
H25 0.102 -0.060 -0.006
H26 0.075 0.047 0.136
H27 0.013 0.049 0.022
H28 0.066 0.048 0.078
H29 0.012 0.112 0.129
H30 -0.014 -0.021 0.068
H31 -0.030 -0.057 -0.006
H32 0.042 -0.035 -0.009

Forces:
C1 108.9 -39.0 16.2
P2 -54.7 74.0 11.1
C3 115.1 87.2 5.4
C4 67.5 -87.9 -334.3
N5 -41.2 88.6 274.8
O6 44.2 -19.0 -48.1
C7 -325.5 50.2 -145.4
O8 236.5 -68.6 173.5
C9 94.5 -4.7 68.5
C10 10.9 80.4 78.9
C11 -153.2 123.3 -99.5
C12 187.4 90.1 -33.2
C13 -255.2 -52.1 16.5
C14 131.3 -165.5 124.7
C15 -98.7 139.2 -112.5
C16 138.3 -154.5 123.3
H17 1.5 6.3 -26.9
H18 -80.8 -41.5 5.7
H19 -20.8 24.0 24.1
H20 -110.4 -81.1 25.2
H21 8.2 -29.0 -23.6
H22 -3.7 13.3 -8.7
H23 21.3 -9.8 37.1
H24 -40.0 -43.1 -36.9
H25 -15.5 64.2 -20.1
H26 -49.6 -37.3 -44.1
H27 31.7 -45.5 -15.0
H28 -65.1 34.4 -27.1
H29 53.7 -7.0 -11.1
H30 0.5 58.5 -33.8
H31 80.0 -57.5 41.0
H32 -17.3 9.4 -5.7

Work:
C1 3.3
P2 6.2
C3 8.2
C4 25.1
N5 0.8
O6 1.8
C7 23.1
O8 3.2
C9 1.3
C10 4.9
C11 10.9
C12 12.5
C13 19.4
C14 6.0
C15 14.4
C16 6.6
H17 0.6
H18 3.1
H19 0.9
H20 1.5
H21 1.3
H22 0.5
H23 1.1
H24 3.1
H25 2.7
H26 5.7
H27 1.1
H28 2.4
H29 0.8
H30 1.8
H31 -0.3
H32 0.5

Sum of the work: 174.3 kcal/mol. Energy above the relaxed shape: 176.8 kcal/mol

**Cc1cccc(/C=C/c2ccncc2)c1**

Positions:
C1 -0.483 -2.608 3.538
C2 -0.950 -1.323 2.835
C3 -1.901 -0.574 3.436
C4 -2.357 0.626 2.882
C5 -1.844 1.026 1.654
C6 -0.830 0.242 1.034
C7 -0.293 0.711 -0.275
C8 0.598 0.088 -1.047
C9 1.107 0.618 -2.282
C10 1.964 -0.269 -3.034
C11 2.423 0.186 -4.237
N12 2.172 1.357 -4.797
C13 1.398 2.188 -4.057
C14 0.820 1.841 -2.826
C15 -0.455 -0.930 1.634
H16 -1.288 -3.268 3.763
H17 0.196 -3.154 2.863
H18 0.042 -2.366 4.426
H19 -2.358 -0.848 4.374
H20 -3.124 1.250 3.343
H21 -2.179 1.955 1.174
H22 -0.681 1.664 -0.589
H23 0.963 -0.871 -0.745
H24 2.211 -1.259 -2.680
H25 3.124 -0.473 -4.847
H26 1.199 3.150 -4.512
H27 0.160 2.570 -2.322
H28 0.322 -1.543 1.162

Displacements:
C1 -0.004 -0.003 0.027
C2 0.006 0.017 -0.019
C3 0.035 -0.022 -0.030
C4 0.009 0.002 0.011
C5 -0.017 -0.003 -0.001
C6 0.020 -0.019 0.014
C7 0.019 -0.016 -0.016
C8 0.010 0.000 -0.024
C9 -0.010 0.049 0.017
C10 0.007 -0.012 0.013
C11 -0.035 -0.003 0.026
N12 -0.020 -0.033 -0.016
C13 0.005 0.005 0.002
C14 -0.022 0.011 0.011
C15 -0.029 -0.006 -0.006
H16 0.030 -0.013 0.004
H17 -0.002 0.000 0.003
H18 -0.007 0.017 -0.013
H19 0.000 0.018 -0.039
H20 0.000 0.023 -0.009
H21 -0.016 0.008 -0.018
H22 0.023 -0.015 0.006
H23 -0.009 0.003 -0.041
H24 -0.003 -0.015 0.007
H25 0.016 -0.025 0.003
H26 0.013 -0.006 -0.030
H27 -0.054 0.032 -0.006
H28 -0.013 -0.009 -0.010

Forces:
C1 9.8 13.1 -47.3
C2 9.1 -52.6 28.8
C3 -42.2 41.5 25.0
C4 -0.4 4.0 -16.0
C5 16.1 -0.7 -7.1
C6 -25.0 36.4 -24.2
C7 -12.1 -3.8 27.4
C8 -9.4 5.2 13.5
C9 28.9 -54.3 -18.8
C10 -28.1 33.5 21.5
C11 45.9 -42.9 -37.9
N12 -16.6 32.4 16.9
C13 -0.7 -13.8 -7.8
C14 -3.0 34.9 -14.0
C15 40.4 -15.3 -26.0
H16 -16.6 -7.3 5.3
H17 -3.3 4.0 7.8
H18 11.3 4.1 20.7
H19 4.1 -7.9 4.5
H20 5.6 -9.3 2.0
H21 3.7 -10.2 5.4
H22 -2.3 6.2 -1.8
H23 5.7 -9.1 0.9
H24 -0.1 1.1 2.5
H25 -24.4 18.1 19.3
H26 -0.8 0.0 2.5
H27 11.8 -11.7 -7.3
H28 -7.4 4.4 3.9

Work:
C1 0.7
C2 0.7
C3 1.6
C4 0.1
C5 0.1
C6 0.8
C7 0.3
C8 0.2
C9 1.6
C10 0.2
C11 1.2
N12 0.5
C13 0.0
C14 -0.1
C15 0.5
H16 0.2
H17 0.0
H18 0.1
H19 0.2
H20 0.1
H21 0.1
H22 0.1
H23 0.1
H24 0.0
H25 0.4
H26 0.0
H27 0.5
H28 0.0

Sum of the work: 10.1 kcal/mol. Energy above the relaxed shape: 10.1 kcal/mol

**C=C[C@H](Cc1ccccc1)N/C=C\[C@@H]1CO1**

Positions:
C1 -2.688 2.226 2.296
C2 -2.594 1.284 1.360
C3 -1.315 0.907 0.676
C4 -1.405 1.177 -0.831
C5 -0.113 0.862 -1.536
C6 0.984 1.718 -1.409
C7 2.200 1.410 -2.005
C8 2.341 0.234 -2.737
C9 1.256 -0.624 -2.872
C10 0.038 -0.309 -2.276
N11 -1.038 -0.508 0.872
C12 -0.634 -0.928 2.125
C13 0.239 -1.914 2.395
C14 1.037 -2.673 1.408
C15 1.879 -2.025 0.393
O16 0.639 -2.635 0.022
H17 -3.634 2.478 2.751
H18 -1.813 2.768 2.630
H19 -3.473 0.732 1.043
H20 -0.506 1.530 1.083
H21 -1.667 2.226 -0.972
H22 -2.150 0.621 -1.209
H23 0.880 2.635 -0.842
H24 3.037 2.086 -1.901
H25 3.286 -0.007 -3.200
H26 1.356 -1.542 -3.434
H27 -0.799 -0.988 -2.377
H28 -0.529 -0.953 0.122
H29 -1.122 -0.417 2.946
H30 0.384 -2.188 3.431
H31 1.344 -3.664 1.726
H32 2.762 -2.528 0.019
H33 1.884 -0.942 0.336

Displacements:
C1 0.000 0.000 0.000
C2 0.000 0.000 0.000
C3 0.000 0.000 0.000
C4 0.000 0.000 0.000
C5 0.000 0.000 0.000
C6 0.000 0.000 0.000
C7 0.000 0.000 0.000
C8 0.000 0.000 0.000
C9 0.000 0.000 0.000
C10 0.000 0.000 0.000
N11 0.000 0.000 0.000
C12 0.000 0.000 0.000
C13 0.000 0.000 0.000
C14 0.000 0.000 0.000
C15 0.000 0.000 0.000
O16 0.000 0.000 0.000
H17 0.000 0.000 0.000
H18 0.000 0.000 0.000
H19 0.000 0.000 0.000
H20 0.000 0.000 0.000
H21 0.000 0.000 0.000
H22 0.065 0.048 0.034
H23 0.000 0.000 0.000
H24 0.000 0.000 0.000
H25 0.000 0.000 0.000
H26 0.000 0.000 0.000
H27 0.000 0.000 0.000
H28 0.000 0.000 0.000
H29 0.000 0.000 0.000
H30 0.000 0.000 0.000
H31 0.000 0.000 0.000
H32 0.000 0.000 0.000
H33 0.000 0.000 0.000

Forces:
C1 0.1 -0.1 0.0
C2 -0.1 -0.2 -0.3
C3 1.9 1.7 1.4
C4 59.9 45.3 29.7
C5 1.0 1.7 1.3
C6 0.7 -0.4 -0.5
C7 -0.4 0.1 0.4
C8 -0.8 -0.3 -0.1
C9 0.2 0.1 0.1
C10 0.1 -0.1 -0.1
N11 -0.2 -0.1 -0.4
C12 0.1 -0.4 0.6
C13 -0.4 0.1 0.4
C14 0.1 -0.6 0.3
C15 0.3 -0.2 -0.1
O16 -0.2 -0.1 -0.2
H17 0.0 0.0 0.2
H18 0.0 0.2 0.0
H19 -0.3 -0.1 0.1
H20 -0.2 -0.3 0.2
H21 1.3 0.4 0.8
H22 -63.6 -47.6 -32.6
H23 -0.1 0.0 0.1
H24 0.1 0.1 0.0
H25 0.4 -0.1 -0.2
H26 0.1 0.0 0.0
H27 -0.2 -0.2 -0.1
H28 0.2 -0.3 -0.3
H29 0.0 0.1 -0.2
H30 -0.1 0.3 -0.5
H31 0.0 0.4 0.0
H32 -0.1 0.1 0.0
H33 0.1 0.3 0.0

Work:
C1 0.0
C2 0.0
C3 0.0
C4 0.0
C5 0.0
C6 0.0
C7 0.0
C8 0.0
C9 0.0
C10 0.0
N11 0.0
C12 0.0
C13 0.0
C14 0.0
C15 0.0
O16 0.0
H17 0.0
H18 0.0
H19 0.0
H20 0.0
H21 0.0
H22 3.8
H23 0.0
H24 0.0
H25 0.0
H26 0.0
H27 0.0
H28 0.0
H29 0.0
H30 0.0
H31 0.0
H32 0.0
H33 0.0

Sum of the work: 3.8 kcal/mol. Energy above the relaxed shape: 3.5 kcal/mol

**N#CCC(O)(O)CB(O)O**

Positions:
N1 -3.483 -0.128 -1.914
C2 -2.715 0.367 -1.219
C3 -1.790 0.902 -0.281
C4 -0.438 0.130 -0.280
O5 -0.687 -1.291 -0.163
O6 0.088 0.360 -1.552
C7 0.469 0.526 0.812
B8 1.846 -0.211 0.955
O9 2.982 0.262 1.385
O10 1.965 -1.522 0.323
H11 -2.121 0.815 0.698
H12 -1.429 1.855 -0.516
H13 -1.301 -1.492 -0.868
H14 0.901 -0.153 -1.641
H15 -0.046 0.291 1.786
H16 0.690 1.568 0.735
H17 3.679 -0.236 1.359
H18 1.133 -1.944 0.103

Displacements:
N1 -0.062 0.014 0.047
C2 -0.020 0.008 -0.005
C3 -0.052 0.010 -0.034
C4 -0.006 0.038 0.001
O5 0.008 0.001 -0.034
O6 -0.030 0.011 -0.005
C7 -0.030 0.036 -0.038
B8 -0.030 0.084 0.089
O9 0.019 -0.063 -0.009
O10 -0.041 0.032 -0.039
H11 0.052 -0.013 -0.050
H12 0.097 -0.079 -0.042
H13 -0.018 0.071 -0.023
H14 -0.045 -0.018 -0.019
H15 -0.037 -0.017 -0.015
H16 0.004 0.006 -0.055
H17 -0.055 0.012 -0.036
H18 -0.011 -0.035 -0.011

Forces:
N1 -12.5 -9.5 -14.3
C2 -4.6 2.2 -0.9
C3 59.2 -26.3 -5.0
C4 -21.8 -44.5 -33.9
O5 2.3 18.5 11.6
O6 7.6 6.6 -6.7
C7 3.6 -5.5 55.1
B8 -22.5 -96.3 -77.4
O9 -113.0 139.7 33.2
O10 7.9 41.4 29.6
H11 -24.7 4.8 39.3
H12 -7.0 41.1 -7.3
H13 -5.5 -6.7 -6.3
H14 -1.5 0.9 1.6
H15 6.1 14.4 -16.3
H16 -4.6 20.4 4.8
H17 137.9 -106.9 -7.4
H18 -7.1 5.9 0.5

Work:
N1 0.0
C2 -0.1
C3 1.6
C4 0.8
O5 0.2
O6 0.1
C7 1.2
B8 7.2
O9 5.6
O10 0.1
H11 1.7
H12 1.8
H13 0.1
H14 0.0
H15 0.1
H16 0.1
H17 4.3
H18 0.1

Sum of the work: 24.8 kcal/mol. Energy above the relaxed shape: 24.5 kcal/mol